## Bond strengths, computed (isolated molecules, 298.15 K, ±0.5 kcal/mol)

### O=C(NCS)OCc1ccccc1

bond,radicals formed,bond dissociation enthalpy (kcal/mol)
C-H,O=C(NCS)OCc1cc[c]cc1 + [H],112.8
C-H,O=C(NCS)OCc1[c]cccc1 + [H],112.8
C-H,O=C(NCS)OCc1c[c]ccc1 + [H],112.7
N-H,O=C([N]CS)OCc1ccccc1 + [H],108.3
C-C,[CH2]OC(=O)NCS + [c]1ccccc1,102.1
C-N,O=[C]OCc1ccccc1 + [NH]CS,101.6
C-O,O=[C]NCS + [O]Cc1ccccc1,100.8
C-H,O=C(N[CH]S)OCc1ccccc1 + [H],92.5
C-N,[NH]C(=O)OCc1ccccc1 + [CH2]S,91.0
S-H,O=C(NC[S])OCc1ccccc1 + [H],88.4
C-H,O=C(NCS)O[CH]c1ccccc1 + [H],86.5
C-O,[O]C(=O)NCS + [CH2]c1ccccc1,78.0
C-S,[CH2]NC(=O)OCc1ccccc1 + [SH],69.6

### N=C(O)Cc1cccs1

bond,radicals formed,bond dissociation enthalpy (kcal/mol)
C-H,N=C(O)Cc1cc[c]s1 + [H],117.8
C-H,N=C(O)Cc1c[c]cs1 + [H],115.6
C-H,N=C(O)Cc1[c]ccs1 + [H],115.6
C-O,N=[C]Cc1cccs1 + [OH],109.8
O-H,N=C([O])Cc1cccs1 + [H],101.9
C-C,[CH2]C(=N)O + [c]1cccs1,101.7
N-H,[N]=C(O)Cc1cccs1 + [H],100.7
C-H,N=C(O)[CH]c1cccs1 + [H],82.9
C-C,N=[C]O + [CH2]c1cccs1,80.9